Computed positions (Å) and forces (eV/Å, ±0.009), a distorted molecule. Atoms in the order of the SMILES, hydrogens last

# CO[C@@H](C#N)C[N+](=O)[O-]

Energy above the relaxed shape: 3.330 eV

atom x y z Fx Fy Fz
C1 -1.081 -1.158 1.477 -0.761 3.744 2.881
O2 -0.077 -0.133 0.913 -3.379 -0.301 5.742
C3 -0.271 -0.018 -0.359 2.349 -3.946 -5.029
C4 -1.533 0.137 -1.029 -5.498 3.342 -3.048
N5 -2.454 0.550 -1.713 4.059 -2.290 3.131
C6 0.686 1.019 -0.846 1.737 0.998 -4.567
N7 2.033 0.690 -0.416 4.286 -0.322 4.740
O8 2.354 -0.530 -0.446 -0.213 3.158 -0.406
O9 2.792 1.644 0.306 -3.422 -3.786 -3.605
H10 -0.552 -1.973 1.267 1.558 -3.932 -0.734
H11 -2.117 -1.188 1.007 1.494 0.642 0.520
H12 -1.119 -1.054 2.688 0.027 0.155 -3.241
H13 0.085 -1.090 -0.790 -0.495 1.992 -0.050
H14 0.494 1.978 -0.447 -0.415 1.012 0.303
H15 0.892 1.130 -2.090 -1.327 -0.463 3.361